Conformers (computed, isolated molecules, atoms numbered as in the SMILES, hydrogens last, ±0.4 kJ/mol)

**NC[C@@]1(Cl)C[C@H](C(N)=O)[C@H](C(F)F)N1**

{"conformer": "1", "shape": "H15-N1-C2-C3 168°; N1-C2-C3-Cl4 67°; C5-C6-C7-N8 -73°; C6-C7-N8-H22 9°; C6-C10-C11-F12 65°; hydrogen bond N8-H···N14 2.23 Å", "energy_above_the_lowest_kj_per_mol": 0.00}
{"conformer": "2", "shape": "H15-N1-C2-C3 -174°; N1-C2-C3-Cl4 -63°; C5-C6-C7-N8 145°; C6-C7-N8-H22 170°; C6-C10-C11-F12 78°", "energy_above_the_lowest_kj_per_mol": 1.44}
{"conformer": "3", "shape": "H15-N1-C2-C3 -49°; N1-C2-C3-Cl4 -180°; C5-C6-C7-N8 148°; C6-C7-N8-H22 12°; C6-C10-C11-F12 78°", "energy_above_the_lowest_kj_per_mol": 1.55}
{"conformer": "4", "shape": "H15-N1-C2-C3 58°; N1-C2-C3-Cl4 -58°; C5-C6-C7-N8 145°; C6-C7-N8-H22 12°; C6-C10-C11-F12 77°", "energy_above_the_lowest_kj_per_mol": 2.12}
{"conformer": "5", "shape": "H15-N1-C2-C3 58°; N1-C2-C3-Cl4 -60°; C5-C6-C7-N8 -47°; C6-C7-N8-H22 178°; C6-C10-C11-F12 70°", "energy_above_the_lowest_kj_per_mol": 4.67}

**COC[SiH2]Cc1ccc(C)cc1**

{"conformer": "1", "shape": "C1-O2-C3-Si4 179°; O2-C3-Si4-C5 -54°; C3-Si4-C5-C6 -55°; Si4-C5-C6-C7 91°", "energy_above_the_lowest_kj_per_mol": 0.00}
{"conformer": "2", "shape": "C1-O2-C3-Si4 -179°; O2-C3-Si4-C5 57°; C3-Si4-C5-C6 180°; Si4-C5-C6-C7 -86°", "energy_above_the_lowest_kj_per_mol": 5.87}
{"conformer": "3", "shape": "C1-O2-C3-Si4 -177°; O2-C3-Si4-C5 -175°; C3-Si4-C5-C6 -54°; Si4-C5-C6-C7 -81°", "energy_above_the_lowest_kj_per_mol": 6.57}
{"conformer": "4", "shape": "C1-O2-C3-Si4 -81°; O2-C3-Si4-C5 -53°; C3-Si4-C5-C6 -58°; Si4-C5-C6-C7 88°", "energy_above_the_lowest_kj_per_mol": 8.02}
{"conformer": "5", "shape": "C1-O2-C3-Si4 -180°; O2-C3-Si4-C5 -178°; C3-Si4-C5-C6 -178°; Si4-C5-C6-C7 -87°", "energy_above_the_lowest_kj_per_mol": 9.48}

**CC#CCC[C@@H](Br)c1ccc(C)cc1**

{"conformer": "1", "shape": "C3-C4-C5-C6 -59°; C4-C5-C6-Br7 177°; C5-C6-C8-C9 -60°", "energy_above_the_lowest_kj_per_mol": 0.00}
{"conformer": "2", "shape": "C3-C4-C5-C6 59°; C4-C5-C6-Br7 63°; C5-C6-C8-C9 120°", "energy_above_the_lowest_kj_per_mol": 1.09}
{"conformer": "3", "shape": "C3-C4-C5-C6 -178°; C4-C5-C6-Br7 175°; C5-C6-C8-C9 125°", "energy_above_the_lowest_kj_per_mol": 4.38}
{"conformer": "4", "shape": "C3-C4-C5-C6 178°; C4-C5-C6-Br7 64°; C5-C6-C8-C9 121°", "energy_above_the_lowest_kj_per_mol": 4.94}
{"conformer": "5", "shape": "C3-C4-C5-C6 73°; C4-C5-C6-Br7 171°; C5-C6-C8-C9 117°", "energy_above_the_lowest_kj_per_mol": 6.02}

**OC[C@@H](NCc1cnncn1)c1nnon1**

{"conformer": "1", "shape": "H17-O1-C2-C3 -72°; O1-C2-C3-N4 -58°; C2-C3-N4-C5 -180°; C3-N4-C5-C6 -84°; N4-C5-C6-C7 165°; hydrogen bond O1-H···N16 2.24 Å", "energy_above_the_lowest_kj_per_mol": 0.00}
{"conformer": "2", "shape": "H17-O1-C2-C3 -47°; O1-C2-C3-N4 59°; C2-C3-N4-C5 -165°; C3-N4-C5-C6 -167°; N4-C5-C6-C7 -155°; hydrogen bond O1-H···N4 2.30 Å", "energy_above_the_lowest_kj_per_mol": 0.08}
{"conformer": "3", "shape": "H17-O1-C2-C3 -36°; O1-C2-C3-N4 65°; C2-C3-N4-C5 -151°; C3-N4-C5-C6 78°; N4-C5-C6-C7 -166°; hydrogen bond O1-H···N11 2.29 Å", "energy_above_the_lowest_kj_per_mol": 4.21}
{"conformer": "4", "shape": "H17-O1-C2-C3 -74°; O1-C2-C3-N4 63°; C2-C3-N4-C5 60°; C3-N4-C5-C6 -93°; N4-C5-C6-C7 -175°; hydrogen bond O1-H···N11 1.94 Å", "energy_above_the_lowest_kj_per_mol": 4.40}
{"conformer": "5", "shape": "H17-O1-C2-C3 166°; O1-C2-C3-N4 177°; C2-C3-N4-C5 -173°; C3-N4-C5-C6 -82°; N4-C5-C6-C7 152°", "energy_above_the_lowest_kj_per_mol": 5.20}